## Proton affinities (calculated, gas phase, 298.15 K, ±1.9 kJ/mol)

### N=CCS

ion formed: atom, proton affinity (kJ/mol)
[NH2+]=CCS: N, 906.2

### O=CCSC(=O)CF

O=CCSC(=[OH+])CF: O, 806.8
O=CC[SH+]C(=O)CF: S, 770.1

### CSCN=CCN(C)C

CSCN=CC[NH+](C)C: N, 979.1
CSC[NH+]=CCN(C)C: N, 966.3
C[SH+]CN=CCN(C)C: S, 854.8